# Calculated enthalpies of homolysis of CC(C)(C)CCN (gas phase, 298.15 K, machine-learned potential, ±0.4 kcal/mol)

bond	radicals formed	enthalpy of homolysis (kcal/mol)
C-C	[CH2]C(C)(C)C + [CH2]N	81.3
C-N	[CH2]CC(C)(C)C + amino radical ([NH2])	84.4
C-C	tert-butyl radical (C[C](C)C) + [CH2]CN	85.6
C-C	methyl radical ([CH3]) + C[C](C)CCN	86.4
C-H	CC(C)(C)C[CH]N + hydrogen atom ([H])	91.0
N-H	CC(C)(C)CC[NH] + hydrogen atom ([H])	99.5
C-H	CC(C)(C)[CH]CN + hydrogen atom ([H])	99.6
C-H	[CH2]C(C)(C)CCN + hydrogen atom ([H])	102.5